Distorted molecules: computed positions (bohr), relaxed positions (bohr), forces (hartree/bohr, ±0.00018) and work on the way back, half of force times distance (hartree); atoms in the order of the SMILES, hydrogens last

**C=C[C@H]1C[C@H]1C=O**

{"atoms": ["C", "C", "C", "C", "C", "C", "O", "H", "H", "H", "H", "H", "H", "H", "H"],
 "positions": [[1.421, 1.006, -4.378], [1.123, 0.524, -2.102], [-0.048, -1.243, -0.555], [0.773, -2.115, 1.999], [-1.704, -0.719, 1.759], [-1.869, 1.861, 2.791], [-3.787, 2.773, 3.632], [2.467, 2.509, -5.274], [0.457, -0.328, -5.592], [2.32, 2.161, -0.714], [-0.829, -2.669, -1.791], [0.687, -4.102, 2.439], [2.315, -1.094, 2.869], [-3.434, -1.793, 1.894], [-0.092, 2.955, 2.791]],
 "relaxed_positions": [[1.421, 1.006, -4.378], [1.323, 0.797, -1.87], [-0.048, -1.243, -0.555], [0.773, -2.115, 1.999], [-1.704, -0.719, 1.759], [-1.869, 1.861, 2.791], [-3.787, 2.773, 3.632], [2.467, 2.509, -5.274], [0.457, -0.328, -5.592], [2.32, 2.161, -0.714], [-0.829, -2.669, -1.791], [0.687, -4.102, 2.439], [2.315, -1.094, 2.869], [-3.434, -1.793, 1.894], [-0.092, 2.955, 2.791]],
 "forces": [[-0.0084, -0.0089, -0.1243], [0.0792, 0.1098, 0.1647], [-0.0365, -0.0548, 0.0014], [0.0021, 0.0047, -0.0022], [0.0015, 0.0016, -0.0013], [0.0014, 0.0024, 0.001], [-0.0003, -0.0009, -0.0004], [-0.0001, 0.0, 0.0073], [0.0006, 0.0011, -0.0157], [-0.0321, -0.0437, -0.0348], [-0.0075, -0.0117, 0.0068], [0.0003, -0.0003, -0.0013], [0.0001, 0.0008, -0.0002], [-0.0001, 0.0002, -0.0008], [-0.0003, -0.0002, -0.0002]],
 "work": [[0.0], [0.042], [0.0], [0.0], [0.0], [0.0], [0.0], [0.0], [0.0], [0.0], [0.0], [0.0], [0.0], [0.0], [0.0]]}

Sum of the work: 0.0420 hartree. Energy above the relaxed shape: 0.0471 hartree

**O=[N+]([O-])c1ccc(CSCBr)cc1**

{"atoms": ["O", "N", "O", "C", "C", "C", "C", "C", "S", "C", "Br", "C", "C", "H", "H", "H", "H", "H", "H", "H", "H"],
 "positions": [[2.551, -7.75, 1.385], [3.305, -5.512, 2.068], [5.288, -5.177, 3.093], [1.424, -3.405, 1.557], [2.362, -1.013, 2.158], [0.935, 1.009, 1.763], [-1.529, 0.652, 0.642], [-3.299, 2.794, 0.114], [-3.454, 3.608, -3.269], [-0.088, 4.407, -3.83], [1.384, 7.367, -1.991], [-2.245, -1.824, -0.197], [-0.79, -3.751, 0.229], [4.218, -0.696, 3.13], [1.387, 2.907, 2.196], [-5.048, 2.338, 0.509], [-2.502, 4.549, 1.106], [0.108, 4.559, -5.887], [0.987, 2.72, -3.28], [-3.966, -2.175, -1.159], [-1.151, -5.716, -0.157]],
 "relaxed_positions": [[2.569, -7.65, 1.286], [3.284, -5.567, 1.984], [5.285, -5.153, 3.06], [1.615, -3.405, 1.495], [2.388, -1.02, 2.235], [0.795, 1.013, 1.762], [-1.527, 0.655, 0.57], [-3.209, 2.87, 0.035], [-3.324, 3.698, -3.29], [-0.068, 4.277, -3.844], [1.296, 7.211, -2.047], [-2.243, -1.779, -0.163], [-0.681, -3.828, 0.298], [4.193, -0.781, 3.152], [1.362, 2.898, 2.316], [-5.165, 2.458, 0.521], [-2.611, 4.529, 1.094], [0.169, 4.663, -5.841], [1.103, 2.695, -3.266], [-4.029, -2.06, -1.114], [-1.202, -5.723, -0.243]],
 "forces": [[0.0141, 0.059, 0.0134], [-0.0594, -0.069, -0.0294], [0.0126, 0.0178, 0.007], [0.0587, 0.0102, 0.0084], [0.0512, -0.0348, 0.0316], [-0.0896, 0.0259, -0.035], [0.013, -0.0194, -0.0095], [0.1176, 0.0479, -0.0183], [0.0252, 0.0115, 0.0032], [-0.0148, -0.0196, 0.0015], [-0.0112, -0.0164, -0.0118], [-0.0333, 0.0858, 0.0006], [0.0611, -0.0872, 0.0308], [-0.0189, -0.014, -0.0137], [0.012, 0.0136, 0.0074], [-0.0915, -0.0167, 0.0281], [-0.0223, -0.0229, -0.0105], [-0.0001, 0.0115, 0.0083], [0.0012, 0.0107, 0.0044], [-0.0164, 0.0065, -0.0074], [-0.0094, -0.0005, -0.0089]],
 "work": [[0.0024], [0.0038], [0.0001], [0.0053], [0.002], [0.0063], [0.0003], [0.0078], [0.0021], [0.0011], [0.0021], [0.0019], [0.0077], [0.0007], [0.0002], [0.0045], [0.0015], [0.0008], [0.0], [0.0007], [0.0006]]}

Sum of the work: 0.0521 hartree. Energy above the relaxed shape: 0.0514 hartree